Geometry of CC#CCCc1ccc(C(F)(F)F)cc1, C12H11F3, computed (gas phase, Å, at the energy minimum)

Rotational constants (GHz): 1.049, 0.293, 0.253

26
CC#CCCc1ccc(C(F)(F)F)cc1
C 1.4371 -2.8126 -2.5844
C 1.9028 -1.8643 -1.5767
C 2.2881 -1.0746 -0.7501
C 2.7131 -0.1295 0.2809
C 1.7628 -0.1137 1.4904
C 0.3816 0.3507 1.1255
C 0.0748 1.7114 1.1152
C -1.1840 2.1573 0.7373
C -2.1537 1.2347 0.3605
C -3.5279 1.7079 -0.0023
F -4.3192 1.8154 1.0770
F -3.5059 2.9136 -0.5826
F -4.1412 0.8707 -0.8465
C -1.8670 -0.1253 0.3674
C -0.6040 -0.5600 0.7474
H 0.3640 -2.9725 -2.4949
H 1.6404 -2.4408 -3.5868
H 1.9351 -3.7736 -2.4711
H 2.7691 0.8735 -0.1462
H 3.7168 -0.3894 0.6199
H 1.7168 -1.1164 1.9152
H 2.1820 0.5485 2.2489
H 0.8296 2.4299 1.4083
H -1.4117 3.2133 0.7317
H -2.6236 -0.8373 0.0720
H -0.3760 -1.6170 0.7439